## Calculated reaction thermochemistry (gas phase, 298.15 K, ±0.6 kcal/mol)

reaction,type,heat of reaction (kcal/mol),Gibbs energy of reaction (kcal/mol),log10 K
NCC1CCCC1C=O + methane (C) -> formaldehyde (C=O) + CC1CCCC1CN,exchange of groups with methane,12.1,10.5,-7.7
NCC1CCCC1C=O + chlorine (ClCl) -> NCC1(Cl)CCCC1C=O + hydrogen chloride (Cl),chlorination of a saturated carbon,-32.5,-31.8,23.3
NCC1CCCC1C=O + methylamine (CN) -> CN=CC1CCCC1CN + water (O),imine formation with methylamine,-3.8,-2.7,2.0
NCC1CCCC1C=O + hydrogen ([H][H]) -> NCC1CCCC1CO,hydrogenation of the C=O bond,-19.3,-10.1,7.4
NCC1CCCC1C=O + hydrogen cyanide (C#N) -> N#CC(O)C1CCCC1CN,addition of hydrogen cyanide to the carbonyl group,-16.4,-3.8,2.8
NCC1CCCC1C=O + water (O) -> NCC1CCCC1C(O)O,hydration of the carbonyl group,-10.4,1.6,-1.2
NCC1CCCC1C=O + methane (C) -> CC1CCCC1C=O + methylamine (CN),exchange of groups with methane,5.9,3.7,-2.7
NCC1CCCC1C=O + hydrogen peroxide (OO) -> NCC1CCCC1C(=O)O + water (O),oxidation of the C(=O)-H group with hydrogen peroxide,-90.6,-88.1,64.6
NCC1CCCC1CN + chlorine (ClCl) -> NCC1CCC(Cl)C1CN + hydrogen chloride (Cl),chlorination of a saturated carbon,-32.6,-31.8,23.3
NCC1CCCC1CN + chlorine (ClCl) -> NCC1CCCC1(Cl)CN + hydrogen chloride (Cl),chlorination of a saturated carbon,-34.7,-33.3,24.4
NCC1CCCC1CN + methane (C) -> CC1CCCC1CN + methylamine (CN),exchange of groups with methane,4.8,2.3,-1.7
NCC1CCCC1F + chlorine (ClCl) -> NC(Cl)C1CCCC1F + hydrogen chloride (Cl),chlorination of a saturated carbon,-36.1,-35.2,25.8
NCC1CCCC1F + chlorine (ClCl) -> NCC1C(F)CCC1Cl + hydrogen chloride (Cl),chlorination of a saturated carbon,-30.8,-29.9,21.9
NCC1CCCC1F + methane (C) -> CC1CCCC1F + methylamine (CN),exchange of groups with methane,4.7,2.9,-2.1